# Computed torsional energies (isolated molecules, the rest relaxed at each angle, atoms numbered as in the SMILES, hydrogens last, ±0.4 kJ/mol)

## CC(=S)c1ccc(C#N)cc1

C1-C2-C4-C5 angle (degrees): torsional energy (kJ/mol)
-150: 2
-120: 9
-90: 16
-60: 9
-30: 2
0: 0
30: 2
60: 9
90: 16
120: 9
150: 2
180: 0

## CS(=O)(=O)C=C=CN

C1-S2-C5-C6 angle (degrees): torsional energy (kJ/mol)
-150: 7
-120: 1
-90: 1
-60: 3
-30: 2
0: 0
30: 2
60: 3
90: 1
120: 1
150: 7
180: 13